Computed enthalpies of homolysis (gas phase, 298.15 K, ±0.7 kcal/mol)

O=C(c1ccccc1)N(C(=O)n1cccn1)c1ncc[nH]1:

bond	radicals formed	enthalpy of homolysis (kcal/mol)
C-N	O=[C]c1ccccc1 + O=C([N]c1ncc[nH]1)n1cccn1	67.6
C-N	O=C([N]c1ncc[nH]1)c1ccccc1 + O=[C]n1cccn1	70.8
N-H	O=C(c1ccccc1)N(C(=O)n1cccn1)C1=NC=C[N]1 + [H] (hydrogen atom)	91.2
C-N	O=[C]N(C(=O)c1ccccc1)c1ncc[nH]1 + C1=C[N]N=C1	95.8
C-C	O=[C]N(C(=O)n1cccn1)c1ncc[nH]1 + [c]1ccccc1 (phenyl radical)	102.1
C-N	O=C([N]C(=O)n1cccn1)c1ccccc1 + [c]1ncc[nH]1	109.9
C-H	O=C(c1[c]cccc1)N(C(=O)n1cccn1)c1ncc[nH]1 + [H] (hydrogen atom)	112.4
C-H	O=C(c1cc[c]cc1)N(C(=O)n1cccn1)c1ncc[nH]1 + [H] (hydrogen atom)	112.7
C-H	O=C(c1c[c]ccc1)N(C(=O)n1cccn1)c1ncc[nH]1 + [H] (hydrogen atom)	113.0
C-H	O=C(c1ccccc1)N(C(=O)n1cc[c]n1)c1ncc[nH]1 + [H] (hydrogen atom)	117.1
C-H	O=C(c1ccccc1)N(C(=O)n1cccn1)c1n[c]c[nH]1 + [H] (hydrogen atom)	118.3
C-H	O=C(c1ccccc1)N(C(=O)n1cccn1)c1nc[c][nH]1 + [H] (hydrogen atom)	120.7
C-H	O=C(c1ccccc1)N(C(=O)n1c[c]cn1)c1ncc[nH]1 + [H] (hydrogen atom)	120.8
C-H	O=C(c1ccccc1)N(C(=O)n1[c]ccn1)c1ncc[nH]1 + [H] (hydrogen atom)	121.5

COc1cc2cccc(S(C)(=O)=O)c2[nH]1:

bond	radicals formed	enthalpy of homolysis (kcal/mol)
C-O	[CH3] (methyl radical) + CS(=O)(=O)c1cccc2cc([O])[nH]c12	51.2
C-S	COc1cc2cccc([S](=O)=O)c2[nH]1 + [CH3] (methyl radical)	72.1
C-S	COc1cc2ccc[c]c2[nH]1 + C[S](=O)=O	88.4
N-H	COC1=Cc2cccc(S(C)(=O)=O)c2[N]1 + [H] (hydrogen atom)	88.8
C-H	[CH2]Oc1cc2cccc(S(C)(=O)=O)c2[nH]1 + [H] (hydrogen atom)	99.2
C-H	[CH2]S(=O)(=O)c1cccc2cc(OC)[nH]c12 + [H] (hydrogen atom)	104.0
C-O	C[O] (methoxy radical) + CS(=O)(=O)c1cccc2c[c][nH]c12	109.6
C-H	COc1cc2[c]ccc(S(C)(=O)=O)c2[nH]1 + [H] (hydrogen atom)	113.1
C-H	COc1cc2c[c]cc(S(C)(=O)=O)c2[nH]1 + [H] (hydrogen atom)	113.4
C-H	COc1cc2cc[c]c(S(C)(=O)=O)c2[nH]1 + [H] (hydrogen atom)	114.8
C-H	COc1[c]c2cccc(S(C)(=O)=O)c2[nH]1 + [H] (hydrogen atom)	120.8